# Conformers (computed, gas phase, atoms numbered as in the SMILES, hydrogens last, ±0.4 kJ/mol)

## CS(=O)(=O)[C@@H]1CC[C@@H]1CCO

conformer: shape, ΔE (kJ/mol)
1: C1-S2-C5-C6 47°; C7-C8-C9-C10 167°; C8-C9-C10-O11 48°; C9-C10-O11-H25 52°; hydrogen bond O11-H···O3 1.94 Å, 0.00
2: C1-S2-C5-C6 -73°; C7-C8-C9-C10 67°; C8-C9-C10-O11 61°; C9-C10-O11-H25 177°, 1.72
3: C1-S2-C5-C6 176°; C7-C8-C9-C10 64°; C8-C9-C10-O11 62°; C9-C10-O11-H25 -179°, 3.18
4: C1-S2-C5-C6 -72°; C7-C8-C9-C10 73°; C8-C9-C10-O11 -61°; C9-C10-O11-H25 -61°, 4.27
5: C1-S2-C5-C6 -66°; C7-C8-C9-C10 177°; C8-C9-C10-O11 -63°; C9-C10-O11-H25 165°, 4.47

## CS(=O)(=O)[C@@H]1CC[C@H]1CCO

1: C1-S2-C5-C6 62°; C7-C8-C9-C10 163°; C8-C9-C10-O11 52°; C9-C10-O11-H25 -109°; hydrogen bond O11-H···O3 2.00 Å, 0.00
2: C1-S2-C5-C6 53°; C7-C8-C9-C10 170°; C8-C9-C10-O11 -74°; C9-C10-O11-H25 92°; hydrogen bond O11-H···O3 1.87 Å, 1.68
3: C1-S2-C5-C6 -79°; C7-C8-C9-C10 70°; C8-C9-C10-O11 67°; C9-C10-O11-H25 24°; hydrogen bond O11-H···O3 2.17 Å, 2.32
4: C1-S2-C5-C6 67°; C7-C8-C9-C10 -149°; C8-C9-C10-O11 -46°; C9-C10-O11-H25 -49°; hydrogen bond O11-H···O4 2.02 Å, 5.41
5: C1-S2-C5-C6 -72°; C7-C8-C9-C10 -69°; C8-C9-C10-O11 -59°; C9-C10-O11-H25 -62°, 7.62

## CS(=O)(=O)[C@@H]1CC[C@@H]1CCl

1: C1-S2-C5-C6 -178°; C7-C8-C9-Cl10 176°, 0.00
2: C1-S2-C5-C6 -74°; C7-C8-C9-Cl10 69°, 1.04
3: C1-S2-C5-C6 -76°; C7-C8-C9-Cl10 72°, 2.41
4: C1-S2-C5-C6 176°; C7-C8-C9-Cl10 73°, 5.67
5: C1-S2-C5-C6 42°; C7-C8-C9-Cl10 67°, 12.66

## CS(=O)(=O)[C@@H]1CC[C@H]1CCl

1: C1-S2-C5-C6 -76°; C7-C8-C9-Cl10 52°, 0.00
2: C1-S2-C5-C6 174°; C7-C8-C9-Cl10 169°, 3.42
3: C1-S2-C5-C6 -72°; C7-C8-C9-Cl10 -67°, 4.13
4: C1-S2-C5-C6 179°; C7-C8-C9-Cl10 174°, 5.00
5: C1-S2-C5-C6 -74°; C7-C8-C9-Cl10 -71°, 9.83

## CS(=O)(=O)[C@@H]1CC[C@@H]1Cl

1: C1-S2-C5-C6 175°, 0.00
2: C1-S2-C5-C6 54°, 10.16
3: C1-S2-C5-C6 -72°, 10.54
4: C1-S2-C5-C6 160°, 10.66
5: C1-S2-C5-C6 -82°, 15.44

## CS(=O)(=O)[C@@H]1CC[C@H]1F

1: C1-S2-C5-C6 173°, 0.00
2: C1-S2-C5-C6 -70°, 6.47
3: C1-S2-C5-C6 58°, 15.04
4: C1-S2-C5-C6 52°, 21.31